Calculated isomers (isolated molecules, 298.15 K):

C9H7ClN6 (±1.1 kJ/mol)

isomer	ΔH relative to the lowest isomer listed (kJ/mol)
C#Cc1cc(/C=C(/N)n2cnnc2Cl)[nH]n1	3.7
C#Cc1cc(/C=C(\N)n2cnnc2Cl)[nH]n1	0.0

C6H13NO (±0.8 kJ/mol)

isomer	ΔH relative to the lowest isomer listed (kJ/mol)
CCC/N=C(/C)OC	18.2
CCC/N=C(\C)OC	0.0

C13H17ClFNO2S (±1.2 kJ/mol)

isomer	ΔH relative to the lowest isomer listed (kJ/mol)
CO[C@@H]1SCCC[C@H]1CNc1cc(O)c(Cl)c(F)c1	8.2
CO[C@@H]1SCCC[C@@H]1CNc1cc(O)c(Cl)c(F)c1	0.0

C7H8N2O (±1.9 kJ/mol)

isomer	ΔH relative to the lowest isomer listed (kJ/mol)
C=Cc1ncc(OC)cn1	184.7
C=Cc1cnc(OC)cn1	167.7
Oc1cnc(C2CC2)nc1	166.1
C=Cc1cnc(CO)cn1	159.7
C=Cc1cnc(CO)nc1	144.7
CCc1cnc(C=O)nc1	116.8
CCc1cnc(C=O)cn1	114.1
NCc1ncccc1C=O	112.3
CC(=O)c1ncccc1N	43.4
CC(=O)c1cccnc1N	23.2
Cc1ncccc1C(N)=O	15.6
Cc1cccnc1C(N)=O	0.0

C8H13NO3 (±0.9 kJ/mol)

isomer	ΔH relative to the lowest isomer listed (kJ/mol)
CC(=O)C[C@@H]1C(=O)OC[C@@H]1CN	6.3
CC(=O)C[C@@H]1C(=O)OC[C@H]1CN	0.0

C8H9NS2 (±2 kJ/mol)

isomer	ΔH relative to the lowest isomer listed (kJ/mol)
CS/N=C/C=C/c1cccs1	101.3
c1nc2c(s1)[C@@H]1CC[C@@H]1SC2	44.9
CSC(=S)Cc1ccncc1	20.7
c1cc([C@@H]2CSCS2)ccn1	4.9
Nc1ccc(CC(=S)S)cc1	0.0

C13H14O2 (±1 kJ/mol)

isomer	ΔH relative to the lowest isomer listed (kJ/mol)
O=C(O)C/C=C(/c1ccccc1)C1CC1	0.1
O=C(O)C/C=C(\c1ccccc1)C1CC1	0.0

C7H13NO2 (±1.9 kJ/mol)

isomer	ΔH relative to the lowest isomer listed (kJ/mol)
CO[C@@H]1CCC[C@H]1/C=N/O	287.7
C=C[C@@H](COC)N/C=C\O	279.5
CC[C@@H]1NC(=O)[C@H]1COC	155.3
CC(=O)CC(=O)CN(C)C	144.0
O=C[C@@H]1CCCCN[C@H]1O	125.7
C=C[C@@H](N)C(=O)OCCC	125.0
N[C@@H](CC1CCC1)C(=O)O	105.4
CO[C@@H]1CCN(C(C)=O)C1	102.9
CC/C=C(\O)CNC(C)=O	70.1
CC(=O)N1CC[C@@H](CO)C1	69.0
CC(=O)C[C@@H](C)NC(C)=O	20.0
N[C@@H]1CCC[C@H](C(=O)O)C1	0.0